## Computed deprotonation enthalpies (isolated molecules, 298.15 K, ±2 kJ/mol)

### CCc1ncccc1N

ion formed: atom, deprotonation enthalpy (kJ/mol)
CCc1ncccc1[NH-]: N, 1510.1

### methylsulfonylcyclopentane (CS(=O)(=O)C1CCCC1)

[CH2-]S(=O)(=O)C1CCCC1: C, 1533.7
CS(=O)(=O)[C-]1CCCC1: C, 1554.8